**Calculated tautomeric equilibria (isolated molecules, 298.15 K, ±0.4 kcal/mol)**

| tautomer A | tautomer B | ΔH (A to B) (kcal/mol) | ΔG (A to B) (kcal/mol) | B at equilibrium (%) |
| --- | --- | --- | --- | --- |
| NC(=O)C1=NOCC1 | N=C(O)C1=NOCC1 | 11.9 | 12.7 | <1 |
| CC1CC(C)C(=O)O1 | CC1=C(O)OC(C)C1 | 24.2 | 23.4 | <1 |
| CC(O)=CC1CO1 | CC(=O)CC1CO1 | -5.6 | -6.3 | >99 |
| CC(O)=CC1CO1 | C=C(O)CC1CO1 | 3.8 | 4.3 | <1 |
| NC(=O)C=CC1CCC1 | N=C(O)C=CC1CCC1 | 10.7 | 11.5 | <1 |
| CS(=O)CC(=O)C=CO | CS(=O)CC(O)=CC=O | 0.7 | 0.8 | 21 |
| CS(=O)CC(=O)C=CO | CS(=O)C=C(O)CC=O | 7.6 | 6.8 | <1 |
| CS(=O)CC(=O)C=CO | CS(=O)CC(=O)CC=O | 3.1 | 2.3 | 2 |
| CS(=O)CC(=O)C=CO | CS(=O)C=C(O)C=CO | 11.5 | 11.4 | <1 |
| CCc1cc(S)ccn1 | CC=C1CC(S)=CC=N1 | 26.7 | 26.7 | <1 |
| CCc1cc(S)ccn1 | CC=C1C=C(S)CC=N1 | 24.4 | 24.1 | <1 |
| CCc1cc(S)ccn1 | CC=C1C=C(S)C=CN1 | 21.2 | 20.7 | <1 |
| CCc1cc(S)ccn1 | CCc1cc(=S)cc[nH]1 | 6.3 | 6.7 | <1 |
| N=CC[SiH3] | NC=C[SiH3] | -0.3 | -0.4 | 67 |